# Computed heats of reaction (gas phase, 298.15 K, ±3 kJ/mol)

reaction: ΔH (kJ/mol); Gibbs energy of reaction (kJ/mol); log10 K
C#Cc1ccc(S)s1 + methane, C ⇌ acetylene, C#C + Cc1ccc(S)s1: 30.3; 28.8; -5.0
C#Cc1ccc(S)s1 + hydrogen, [H][H] ⇌ C=Cc1ccc(S)s1: -177.9; -141.1; 24.7
C#Cc1ccc(S)s1 + chlorine, ClCl ⇌ C#Cc1cc(Cl)c(S)s1 + hydrogen chloride, Cl: -112.7; -112.7; 19.7
C#Cc1ccc(S)s1 + nitric acid, O[N+](=O)[O-] ⇌ C#Cc1sc(S)cc1[N+](=O)[O-] + water, O: -105.6; -100.2; 17.6
C#Cc1ccc(S)s1 + nitric acid, O[N+](=O)[O-] ⇌ C#Cc1cc([N+](=O)[O-])c(S)s1 + water, O: -116.5; -108.2; 19.0
C#Cc1ccc(S)s1 + chlorine, ClCl ⇌ C#Cc1sc(S)cc1Cl + hydrogen chloride, Cl: -113.5; -112.1; 19.6
C=Cc1ccc(Br)s1 + methane, C ⇌ ethylene, C=C + Cc1ccc(Br)s1: 32.9; 27.8; -4.9
C=Cc1ccc(Br)s1 + nitric acid, O[N+](=O)[O-] ⇌ C=Cc1sc(Br)cc1[N+](=O)[O-] + water, O: -110.6; -104.9; 18.4
C=Cc1ccc(Br)s1 + hydrogen bromide, Br ⇌ CC(Br)c1ccc(Br)s1: -62.3; -17.1; 3.0
C=Cc1ccc(Br)s1 + hydrogen bromide, Br ⇌ BrCCc1ccc(Br)s1: -56.6; -13.2; 2.3
C=Cc1ccc(Br)s1 + hydrogen chloride, Cl ⇌ C=Cc1ccc(Cl)s1 + hydrogen bromide, Br: 6.9; 7.0; -1.2
C=Cc1ccc(Br)s1 + nitric acid, O[N+](=O)[O-] ⇌ C=Cc1cc([N+](=O)[O-])c(Br)s1 + water, O: -103.8; -97.9; 17.2
C=Cc1ccc(Br)s1 + bromine, BrBr ⇌ BrCC(Br)c1ccc(Br)s1: -103.0; -54.7; 9.6
C=Cc1ccc(Br)s1 + 1,3-butadiene, C=CC=C ⇌ Brc1ccc(C2CC=CCC2)s1: -155.1; -93.6; 16.4
C=Cc1ccc(C#N)s1 + nitric acid, O[N+](=O)[O-] ⇌ C=Cc1sc(C#N)cc1[N+](=O)[O-] + water, O: -103.9; -98.2; 17.2
C=Cc1ccc(C#N)s1 + hydrogen bromide, Br ⇌ N#Cc1ccc(CCBr)s1: -56.6; -11.0; 1.9
C=Cc1ccc(C#N)s1 + 1,3-butadiene, C=CC=C ⇌ N#Cc1ccc(C2CC=CCC2)s1: -157.3; -95.6; 16.8
C=Cc1ccc(C#N)s1 + hydrogen chloride, Cl ⇌ CC(Cl)c1ccc(C#N)s1: -51.3; -6.3; 1.1
C=Cc1ccc(C#N)s1 + water, O ⇌ C=Cc1ccc(C(N)=O)s1: -79.5; -32.6; 5.7
C=Cc1ccc(C#N)s1 + water, O ⇌ N#Cc1ccc(CCO)s1: -27.7; 19.0; -3.3
C=Cc1ccc(C#N)s1 + methane, C ⇌ ethylene, C=C + Cc1ccc(C#N)s1: 30.6; 25.3; -4.4
C=Cc1ccc(C#N)s1 + methane, C ⇌ hydrogen cyanide, C#N + C=Cc1ccc(C)s1: 30.2; 27.1; -4.7
C=Cc1ccc(S)s1 + hydrogen chloride, Cl ⇌ CC(Cl)c1ccc(S)s1: -52.9; -8.0; 1.4
C=Cc1ccc(S)s1 + water, O ⇌ OCCc1ccc(S)s1: -27.9; 19.0; -3.3
C=Cc1ccc(S)s1 + water, O ⇌ CC(O)c1ccc(S)s1: -36.6; 10.2; -1.8
C=Cc1ccc(S)s1 + 1,3-butadiene, C=CC=C ⇌ Sc1ccc(C2CC=CCC2)s1: -155.1; -93.3; 16.3
C=Cc1ccc(S)s1 + hydrogen chloride, Cl ⇌ Sc1ccc(CCCl)s1: -48.2; -5.2; 0.9
C=Cc1ccc(S)s1 + hydrogen, [H][H] ⇌ CCc1ccc(S)s1: -114.4; -78.8; 13.8
C=Cc1ccc(S)s1 + hydrogen bromide, Br ⇌ CC(Br)c1ccc(S)s1: -62.9; -17.8; 3.1
C=Cc1ccc(S)s1 + methane, C ⇌ ethylene, C=C + Cc1ccc(S)s1: 32.6; 27.6; -4.8
C=Cc1ccc(SC)s1 + hydrogen peroxide, OO ⇌ C=Cc1ccc(S(C)=O)s1 + water, O: -204.6; -197.6; 34.6
C=Cc1ccc(SC)s1 + 1,3-butadiene, C=CC=C ⇌ CSc1ccc(C2CC=CCC2)s1: -155.1; -93.3; 16.3
C=Cc1ccc(SC)s1 + nitric acid, O[N+](=O)[O-] ⇌ C=Cc1sc(SC)cc1[N+](=O)[O-] + water, O: -113.2; -107.3; 18.8
C=Cc1ccc(SC)s1 + hydrogen bromide, Br ⇌ CSc1ccc(C(C)Br)s1: -63.3; -18.0; 3.1
C=Cc1ccc(SC)s1 + hydrogen bromide, Br ⇌ CSc1ccc(CCBr)s1: -57.4; -13.9; 2.4
C=Cc1ccc(SC)s1 + methane, C ⇌ ethylene, C=C + CSc1ccc(C)s1: 32.9; 27.4; -4.8
C=Cc1ccc(SC)s1 + hydrogen chloride, Cl ⇌ CSc1ccc(CCCl)s1: -48.2; -5.3; 0.9
C=Cc1ccc(SC)s1 + hydrogen chloride, Cl ⇌ CSc1ccc(C(C)Cl)s1: -53.3; -8.5; 1.5
CC(=O)c1ccc(F)s1 + hydrogen, [H][H] ⇌ CC(O)c1ccc(F)s1: -43.8; -6.7; 1.2
CC(=O)c1ccc(F)s1 + chlorine, ClCl ⇌ CC(=O)c1sc(F)cc1Cl + hydrogen chloride, Cl: -108.0; -104.2; 18.3
CC(=O)c1ccc(F)s1 + chlorine, ClCl ⇌ CC(=O)c1cc(Cl)c(F)s1 + hydrogen chloride, Cl: -106.0; -104.6; 18.3
CC(=O)c1ccc(F)s1 + methane, C ⇌ acetaldehyde, CC=O + Cc1ccc(F)s1: 50.0; 40.2; -7.0
CC(=O)c1ccc(F)s1 + chlorine, ClCl ⇌ O=C(CCl)c1ccc(F)s1 + hydrogen chloride, Cl: -99.6; -96.7; 16.9
CC(=O)c1ccc(F)s1 + methanol, CO ⇌ COC(C)(O)c1ccc(F)s1: -20.7; 34.8; -6.1
CC(=O)c1ccc(F)s1 + methylamine, CN ⇌ CN=C(C)c1ccc(F)s1 + water, O: -2.1; 0.1; -0.0
CC(=O)c1ccc(F)s1 + water, O ⇌ CC(O)(O)c1ccc(F)s1: -2.5; 47.2; -8.3
CC(=O)c1ccc(N)s1 + chlorine, ClCl ⇌ CC(=O)c1sc(N)cc1Cl + hydrogen chloride, Cl: -112.2; -107.9; 18.9
CC(=O)c1ccc(N)s1 + methanol, CO ⇌ COC(C)(O)c1ccc(N)s1: -14.2; 41.1; -7.2
CC(=O)c1ccc(N)s1 + water, O ⇌ CC(O)(O)c1ccc(N)s1: 2.9; 52.0; -9.1
CC(=O)c1ccc(N)s1 + hydroxylamine, NO ⇌ CC(=NO)c1ccc(N)s1 + water, O: -36.9; -32.1; 5.6
CC(=O)c1ccc(N)s1 + chlorine, ClCl ⇌ CC(=O)c1cc(Cl)c(N)s1 + hydrogen chloride, Cl: -121.0; -118.8; 20.8
CC(=O)c1ccc(N)s1 + hydrogen, [H][H] ⇌ CC(O)c1ccc(N)s1: -38.2; -1.1; 0.2
CC(=O)c1ccc(N)s1 + hydrogen cyanide, C#N ⇌ CC(O)(C#N)c1ccc(N)s1: -19.8; 28.6; -5.0
CC(=O)c1ccc(N)s1 + methane, C ⇌ acetaldehyde, CC=O + Cc1ccc(N)s1: 57.7; 47.8; -8.4
CCc1ccc(C=O)s1 + hydroxylamine, NO ⇌ CCc1ccc(C=NO)s1 + water, O: -50.0; -44.7; 7.8
CCc1ccc(C=O)s1 + chlorine, ClCl ⇌ CCc1sc(C=O)cc1Cl + hydrogen chloride, Cl: -118.1; -116.0; 20.3
CCc1ccc(C=O)s1 + methane, C ⇌ formaldehyde, C=O + CCc1ccc(C)s1: 57.0; 49.6; -8.7
CCc1ccc(C=O)s1 + water, O ⇌ CCc1ccc(C(O)O)s1: -6.8; 39.8; -7.0
CCc1ccc(C=O)s1 + chlorine, ClCl ⇌ O=Cc1ccc(CCCl)s1 + hydrogen chloride, Cl: -116.6; -115.2; 20.2
CCc1ccc(C=O)s1 + methanol, CO ⇌ CCc1ccc(C(O)OC)s1: -28.9; 23.5; -4.1
CCc1ccc(C=O)s1 + nitric acid, O[N+](=O)[O-] ⇌ CCc1sc(C=O)cc1[N+](=O)[O-] + water, O: -117.7; -110.2; 19.3
CCc1ccc(C=O)s1 + nitric acid, O[N+](=O)[O-] ⇌ CCc1cc([N+](=O)[O-])c(C=O)s1 + water, O: -105.7; -100.2; 17.6